# Tautomers (computed, isolated molecules, 298.15 K, ±0.4 to 1 kcal/mol)

tautomer A: tautomer B | ΔH (A to B) (kcal/mol) | ΔG (A to B) (kcal/mol) | B at equilibrium (%)
CC1CCCCC(C=O)C1: CC1CCCCC(=CO)C1 | 5.4 | 5.5 | <1
CC1CCCCCC1C(=O)Nc1cnnc2ccccc12: CC1CCCCCC1=C(O)Nc1cnnc2ccccc12 | 22.6 | 22.3 | <1
CC1CCCCCC1C(=O)Nc1cnnc2ccccc12: CC1CCCCCC1=C(O)N=c1cn[nH]c2ccccc12 | 18.3 | 18.1 | <1
CC1CCCCCC1C(=O)Nc1cnnc2ccccc12: CC1CCCCCC1C(O)=Nc1cnnc2ccccc12 | 8.4 | 8.7 | <1
CC1CCCCCC1C(=O)Nc1cnnc2ccccc12: CC1CCCCCC1C(=O)N=c1cn[nH]c2ccccc12 | 5.7 | 5.5 | <1
CC1CCCCCCC1NC(=O)Nc1conn1: CC1CCCCCCC1NC(O)=Nc1conn1 | 8.4 | 8.6 | <1
CC1CCCCCCC1NC(=O)Nc1conn1: CC1CCCCCCC1N=C(O)Nc1conn1 | 16.9 | 16.8 | <1
CC1CCCCNC1C=O: CC1CCCCNC1=CO | 6.4 | 6.2 | <1
CC1CCCc2cccc(OC(=O)C3CC(C(F)F)CO3)c21: CC1CCCc2cccc(OC(O)=C3CC(C(F)F)CO3)c21 | 23.3 | 22.8 | <1
CC1CCCc2nc[nH]c21: CC1CCCc2[nH]cnc21 | -0.2 | -0.2 | 60
CC1CNC1[N+](=O)[O-]: CC1CNC1=[N+]([O-])O | 14.0 | 13.2 | <1
CC1CNCCC1C(=O)OC=NO: CC1CNCCC1=C(O)OC=NO | 24.4 | 24.6 | <1
CC1CNCCC1C(=O)OC=NO: CC1CNCCC1=C(O)OCN=O | 41.6 | 41.9 | <1
CC1CNCCC1C(=O)OC=NO: CC1CNCCC1C(=O)OCN=O | 16.2 | 16.9 | <1
CC1CNCNC1(CCC(=NO)C1(F)CNCNC1)[Si](C)(C)C: CC1CNCNC1(CCC(N=O)C1(F)CNCNC1)[Si](C)(C)C | 16.7 | 15.8 | <1
CC1CNc2[nH]ncc21: CC1CNC2=NN=CC21 | 10.6 | 10.8 | <1
CC1CNc2[nH]ncc21: CC1CN=C2NN=CC21 | 7.1 | 7.4 | <1
CC1CNc2[nH]ncc21: CC1CN=C2NNC=C21 | 14.5 | 14.4 | <1
CC1CNc2[nH]ncc21: CC1CNc2n[nH]cc21 | -3.7 | -3.6 | >99
CC1CSCC1C(N)=O: CC1CSCC1=C(N)O | 24.3 | 23.5 | <1
CC1CSCC1C(N)=O: CC1CSCC1C(=N)O | 12.0 | 11.6 | <1
CC1CSCCC1C(N)Nc1nc(C(=O)O)no1: CC1CSCCC1C(N)N=c1nc(C(=O)O)[nH]o1 | 26.2 | 26.2 | <1
CC1CSCCC1C(N)Nc1nc(C(=O)O)no1: CC1CSCCC1C(N)N=c1[nH]c(C(=O)O)no1 | 12.4 | 12.3 | <1